## Geometry of COc1ccc(C[C@@H](O)[C@H](O)[N+](=O)[O-])cc1, C10H13NO5, computed (isolated molecules, Å, at the energy minimum)

29
C10H13NO5
C -2.240 3.871 1.677
O -2.719 2.562 1.438
C -1.943 1.755 0.668
C -0.722 2.128 0.117
C -0.012 1.210 -0.658
C -0.495 -0.070 -0.897
C 0.299 -1.065 -1.697
C 0.999 -2.094 -0.819
O 1.658 -2.999 -1.688
C 2.037 -1.423 0.088
O 3.144 -1.008 -0.601
N 2.422 -2.471 1.131
O 3.152 -3.381 0.756
O 1.928 -2.369 2.238
C -1.727 -0.422 -0.336
C -2.445 0.472 0.437
H -2.133 4.428 0.745
H -1.282 3.851 2.200
H -2.984 4.352 2.303
H -0.314 3.114 0.275
H 0.940 1.506 -1.081
H -0.346 -1.618 -2.380
H 1.053 -0.557 -2.298
H 0.265 -2.608 -0.192
H 2.070 -3.689 -1.156
H 1.620 -0.606 0.667
H 3.304 -1.661 -1.294
H -2.133 -1.410 -0.515
H -3.397 0.203 0.870

Rotational constants (GHz): 1.057, 0.251, 0.236